**Computed reaction enthalpies from bond strengths (isolated molecules, 298.15 K, bond dissociation enthalpies in kcal/mol, ±0.5 kcal/mol)**

CC(=O)OCC=CC#N + hydrogen, [H][H] -> methyl acetate, COC(C)=O + acrylonitrile, C=CC#N
Broken: C-C in CC(=O)OCC=CC#N 102.7, H-H in hydrogen, [H][H] 104.1
Formed: C-H in methyl acetate, COC(C)=O 99.4, C-H in acrylonitrile, C=CC#N 113.4
ΔH = 206.8 - 212.8 = -6.0 kcal/mol

CN(C)C1CCSO1 + chloromethane, CCl -> methane, C + CN(CCl)C1CCSO1
Broken: H-C in CN(C)C1CCSO1 94.1, C-Cl in chloromethane, CCl 83.6
Formed: H-C in methane, C 104.7, C-Cl in CN(CCl)C1CCSO1 81.2
ΔH = 177.7 - 185.9 = -8.2 kcal/mol